Calculated reaction enthalpies from bond strengths (isolated molecules, 298.15 K, bond dissociation enthalpies in kcal/mol, from a machine-learned potential, ±0.6 kcal/mol):

CC(C)CNC(=O)OCCc1ccccc1 + [H][H] → O=COCCc1ccccc1 + CC(C)CN: ΔH 7.9 kcal/mol
  broken: C-N in CC(C)CNC(=O)OCCc1ccccc1 102.0, H-H in [H][H] 104.1
  formed: C-H in O=COCCc1ccccc1 99.1, N-H in CC(C)CN 99.1

FC(F)(F)c1cccc(OCC2CC2)c1 + Cl → FC(F)(F)c1cccc(OC(Cl)C2CC2)c1 + [H][H]: ΔH 12.4 kcal/mol
  broken: C-H in FC(F)(F)c1cccc(OCC2CC2)c1 95.0, Cl-H in Cl 103.0
  formed: C-Cl in FC(F)(F)c1cccc(OC(Cl)C2CC2)c1 81.5, H-H in [H][H] 104.1

O=C(CS)OCCc1ccccc1 + S → SCc1ccccc1 + COC(=O)CS: ΔH 7.8 kcal/mol
  broken: C-C in O=C(CS)OCCc1ccccc1 78.8, S-H in S 90.9
  formed: C-S in SCc1ccccc1 62.3, C-H in COC(=O)CS 99.6

CC(=O)c1cccc(S(=O)(=O)NCC(C)C)c1 + Br → CC(=O)c1cccc(S(=O)(=O)NCBr)c1 + CCC: ΔH 6.2 kcal/mol
  broken: C-C in CC(=O)c1cccc(S(=O)(=O)NCC(C)C)c1 84.3, Br-H in Br 87.2
  formed: C-Br in CC(=O)c1cccc(S(=O)(=O)NCBr)c1 66.9, C-H in CCC 98.4